Heats of reaction, calculated (isolated molecules, 298.15 K, ±0.4 to 0.7 kcal/mol)

reaction: type | ΔH (kcal/mol)
- CC[SiH3] + CO ⇌ OCC[SiH3] + C: reverse of the exchange of groups with methane | -5.9
- CCO + C[SiH3] ⇌ OCC[SiH3] + C: reverse of the exchange of groups with methane | 0.1
- C=C[SiH3] + O ⇌ OCC[SiH3]: reverse of the loss of water | -9.1
- O=CC[SiH3] + [H][H] ⇌ OCC[SiH3]: reverse of the loss of hydrogen from the alcohol | -15.0
- OCCc1ccc(Cl)cc1 + Cl ⇌ OCCc1ccccc1 + ClCl: reverse of the chlorination of the aromatic ring | 29.3
- O=[N+]([O-])c1ccc(CCO)cc1 + O ⇌ OCCc1ccccc1 + O[N+](=O)[O-]: reverse of the nitration of the aromatic ring with nitric acid | 30.4
- CCc1ccccc1 + CO ⇌ OCCc1ccccc1 + C: reverse of the exchange of groups with methane | -6.8
- CCO + Cc1ccccc1 ⇌ OCCc1ccccc1 + C: reverse of the exchange of groups with methane | -3.8